Calculated positions (pm), relaxed molecules. Atoms in no particular order

atom x y z
O1 -221.2 128.4 -129.5
C2 199.8 -32.4 158.1
H3 214.6 -49.7 263.7
O4 -190.6 -24.8 32.6
C5 86.9 -89.6 -48.7
O6 -66.7 167.6 135.2
H7 30.7 -229.8 -200.8
H8 144.4 28.1 -219.0
C9 -125.1 -84.1 -187.9
H10 305.6 166.2 -95.0
H11 15.7 119.6 152.3
C12 250.7 88.7 -43.4
P13 -195.1 79.6 158.2
O14 -205.7 6.2 282.1
C15 -16.8 -170.6 -122.4
C16 270.9 67.9 92.7
H17 -207.3 -147.2 -222.4
H18 341.4 128.9 147.2
C19 -183.5 19.1 -95.7
H20 51.1 -186.0 139.6
H21 -63.2 -240.3 -52.9
C22 108.3 -110.2 87.6
O23 -311.0 178.4 124.9
C24 159.5 10.5 -113.4
H25 -87.6 -30.2 -274.6
H26 -305.6 205.7 31.8

SMILES: O=C(CCc1ccccc1)OP(=O)(O)O

atom x y z
C1 -79.0 20.9 169.5
O2 -121.2 105.6 245.3
C3 29.8 -41.3 -34.4
H4 46.6 -202.4 -312.6
H5 65.0 234.5 123.7
H6 209.3 -208.1 -244.1
H7 -151.1 266.0 83.3
C8 103.4 -216.7 -220.8
N9 -5.3 51.2 58.3
O10 -98.7 262.9 2.6
H11 -151.9 -119.5 264.7
H12 84.8 -317.6 -184.6
O13 -98.7 -110.6 184.8
C14 18.0 193.8 34.3
C15 64.1 -119.4 -119.2
H16 84.9 200.4 -50.7

SMILES: CC#CN(CO)C(=O)O

atom x y z
H1 26.8 -16.5 -234.5
H2 381.4 225.9 119.0
H3 328.9 -10.4 73.5
C4 -333.3 -132.6 -215.6
C5 -132.1 -72.2 -100.0
C6 -75.5 -49.5 -225.5
C7 31.3 -32.5 226.8
C8 277.3 194.7 113.7
H9 -314.8 -134.1 -2.4
O10 208.1 272.9 209.0
C11 266.5 45.4 143.4
O12 73.8 -13.2 9.1
C13 -152.9 -70.3 -338.8
N14 -279.9 -111.2 -336.4
H15 45.2 -32.2 333.5
H16 -182.1 -95.5 194.8
H17 -110.5 -53.1 -436.9
H18 303.1 26.6 244.4
C19 -265.1 -114.8 -96.3
C20 126.3 -2.0 134.4
H21 116.6 243.7 210.1
H22 -436.3 -165.8 -214.5
C23 -56.3 -52.5 22.3
C24 -87.1 -65.6 154.3
H25 240.8 214.9 12.6

SMILES: OCCc1ccc(-c2ccncc2)o1

atom x y z
F1 12.0 241.1 100.2
H2 92.0 48.5 -89.6
H3 -84.7 -188.4 -174.1
C4 -27.6 157.8 204.3
C5 -35.4 -93.4 -194.2
H6 -8.3 -47.0 258.6
C7 51.1 -108.4 -311.0
C8 43.9 -48.0 -72.4
H9 124.3 -118.3 -49.3
H10 130.0 17.5 167.8
N11 122.1 -119.6 -401.7
C12 21.4 17.6 176.0
C13 -43.8 -34.6 49.5
O14 -161.9 -61.1 47.1
H15 -113.9 -21.6 -217.1
H16 -136.3 160.5 209.4
H17 15.2 197.2 296.3

SMILES: N#CCCC(=O)CCF

atom x y z
F1 76.5 72.5 -291.2
C2 -57.3 -168.9 94.4
C3 -8.8 75.4 70.1
H4 128.6 -82.9 139.7
H5 -116.3 83.8 55.2
C6 62.9 112.3 -57.0
O7 165.5 174.6 -63.5
C8 -3.5 60.8 -185.8
H9 -26.9 -269.3 120.0
C10 27.1 -66.4 105.9
H11 23.9 144.8 147.2
H12 -158.5 -154.4 59.2
O13 -113.5 17.8 -194.1

SMILES: C=CCC(=O)C(=O)F

atom x y z
H1 165.3 -163.8 -175.9
C2 162.9 -61.6 128.8
H3 -75.7 409.7 306.0
C4 102.1 166.1 194.2
C5 125.4 -144.7 31.8
H6 -360.4 -46.3 -74.7
H7 3.6 -271.4 -306.7
C8 -207.8 -240.3 -284.2
C9 -147.1 -67.0 -84.9
C10 189.0 85.0 107.6
C11 -57.9 311.9 350.1
C12 29.5 232.0 264.6
N13 -309.1 -179.8 -222.3
C14 -41.8 -130.5 -150.3
H15 192.7 229.4 -59.6
C16 102.0 -102.8 -110.5
H17 124.6 78.7 -234.3
H18 -13.1 326.5 448.2
C19 -73.9 -219.2 -252.3
H20 -154.1 262.7 363.6
H21 175.3 -98.4 229.8
C22 -277.2 -94.7 -124.2
H23 292.4 106.1 137.5
C24 135.2 41.9 -132.9
H25 107.3 -249.0 54.9
C26 172.9 125.6 -36.4
H27 -127.6 2.9 -4.6
H28 -234.5 -309.1 -363.4

SMILES: CC#C[C@@H]1C=C[C@H](c2ccncc2)C=C1